**Electron affinities of radicals (computed, gas phase, 298.15 K, machine-learned potential, ±0.02 eV)**

| radical | anion | electron affinity (eV) |
| --- | --- | --- |
| [CH2]C(=O)OCC=CF | [CH2-]C(=O)OCC=CF | 1.925 |